Proton affinities (computed, gas phase, 298.15 K, ±0.5 kcal/mol):

C=CC(N=C=O)N(C)C

ion formed,atom,proton affinity (kcal/mol)
C=CC(N=C=O)[NH+](C)C,N,221.5

CCOCOC(C)=O

ion formed,atom,proton affinity (kcal/mol)
CCOCOC(C)=[OH+],O,203.7
CC[OH+]COC(C)=O,O,198.9